**Bond lengths and angles of C=Cc1ccc(C(C)(C)C)s1, calculated (isolated molecules, atoms numbered as in the SMILES, hydrogens last)**

| bond | length (Å) |
| --- | --- |
| C1=C2 | 1.338 |
| C2-C3 | 1.451 |
| C3:C4 | 1.370 |
| C4:C5 | 1.421 |
| C5:C6 | 1.368 |
| C6-C7 | 1.510 |
| C7-C8 | 1.527 |
| C7-C9 | 1.532 |
| C7-C10 | 1.532 |
| C6:S11 | 1.731 |
| S11:C3 | 1.726 |
| C1-H12 | 1.079 |
| C1-H13 | 1.082 |
| C2-H14 | 1.084 |
| C4-H15 | 1.080 |
| C5-H16 | 1.079 |
| C8-H17 | 1.090 |
| C8-H18 | 1.090 |
| C8-H19 | 1.090 |
| C9-H20 | 1.091 |
| C9-H21 | 1.090 |
| C9-H22 | 1.090 |
| C10-H23 | 1.091 |
| C10-H24 | 1.090 |
| C10-H25 | 1.090 |

| angle | value (degrees) |
| --- | --- |
| C1-C2-C3 | 126.2 |
| C2-C3-C4 | 126.6 |
| C2-C3-S11 | 123.1 |
| C4-C3-S11 | 110.3 |
| C3-C4-C5 | 113.3 |
| C4-C5-C6 | 113.3 |
| C5-C6-C7 | 129.2 |
| C5-C6-S11 | 110.3 |
| C7-C6-S11 | 120.5 |
| C6-C7-C8 | 109.8 |
| C6-C7-C9 | 109.8 |
| C6-C7-C10 | 109.8 |
| C8-C7-C9 | 109.0 |
| C8-C7-C10 | 109.1 |